Computed bond strengths (gas phase, 298.15 K, from a machine-learned potential, ±0.5 kcal/mol)

**CC#COC(=O)CC(=O)O**

bond: radicals formed; bond dissociation enthalpy (kcal/mol)
- C-O: CC#C[O] + O=[C]CC(=O)O; 59.0
- C-C: [CH2]C(=O)OC#CC + O=[C]O; 84.8
- C-C: CC#CO[C]=O + [CH2]C(=O)O; 87.3
- C-H: [CH2]C#COC(=O)CC(=O)O + [H] (hydrogen atom); 91.4
- C-H: CC#COC(=O)[CH]C(=O)O + [H] (hydrogen atom); 93.1
- C-O: CC#COC(=O)C[C]=O + [OH] (hydroxyl radical); 109.2
- C-O: [C]#CC + [O]C(=O)CC(=O)O; 109.7
- O-H: CC#COC(=O)CC([O])=O + [H] (hydrogen atom); 111.1
- C-C: [CH3] (methyl radical) + [C]#COC(=O)CC(=O)O; 122.8

**C#CC1COC(C=C)C1**

- C-H: C#CC1CO[C](C=C)C1 + [H] (hydrogen atom); 78.4
- C-H: C#C[C]1COC(C=C)C1 + [H] (hydrogen atom); 86.4
- C-H: C#CC1[CH]OC(C=C)C1 + [H] (hydrogen atom); 94.5
- C-C: C#CC1C[CH]OC1 + [CH]=C (vinyl radical); 96.0
- C-H: C#CC1[CH]C(C=C)OC1 + [H] (hydrogen atom); 99.5
- C-H: C#CC1COC([C]=C)C1 + [H] (hydrogen atom); 108.9
- C-H: [CH]=CC1CC(C#C)CO1 + [H] (hydrogen atom); 111.7
- C-C: [C]#C + C=CC1C[CH]CO1; 122.8
- C-H: [C]#CC1COC(C=C)C1 + [H] (hydrogen atom); 133.5

**C#Cc1ncccc1Cc1ccccc1**

- C-H: C#Cc1ncccc1[CH]c1ccccc1 + [H] (hydrogen atom); 83.5
- C-C: C#Cc1ncccc1[CH2] + [c]1ccccc1 (phenyl radical); 90.8
- C-C: C#Cc1[c]cccn1 + [CH2]c1ccccc1 (benzyl radical); 92.9
- C-H: C#Cc1n[c]ccc1Cc1ccccc1 + [H] (hydrogen atom); 107.7
- C-H: C#Cc1ncc[c]c1Cc1ccccc1 + [H] (hydrogen atom); 112.6
- C-H: C#Cc1ncccc1Cc1c[c]ccc1 + [H] (hydrogen atom); 112.7
- C-H: C#Cc1ncccc1Cc1[c]cccc1 + [H] (hydrogen atom); 112.8
- C-H: C#Cc1ncccc1Cc1cc[c]cc1 + [H] (hydrogen atom); 113.0
- C-H: C#Cc1nc[c]cc1Cc1ccccc1 + [H] (hydrogen atom); 113.2
- C-H: [C]#Cc1ncccc1Cc1ccccc1 + [H] (hydrogen atom); 132.0
- C-C: [C]#C + [c]1ncccc1Cc1ccccc1; 133.4